Bond lengths and angles (computed, gas phase, atoms numbered as in the SMILES, hydrogens last)

N[C@@H]1N[C@@H](SCCO)CCO1

bond: length (Å)
- N1-C2: 1.447
- C2-N3: 1.445
- N3-C4: 1.463
- C4-S5: 1.806
- S5-C6: 1.811
- C6-C7: 1.518
- C7-O8: 1.412
- C4-C9: 1.523
- C9-C10: 1.521
- C10-O11: 1.424
- O11-C2: 1.413
- N1-H12: 1.011
- N1-H13: 1.011
- C2-H14: 1.092
- N3-H15: 1.014
- C4-H16: 1.089
- C6-H17: 1.089
- C6-H18: 1.089
- C7-H19: 1.089
- C7-H20: 1.095
- O8-H21: 0.963
- C9-H22: 1.093
- C9-H23: 1.091
- C10-H24: 1.087
- C10-H25: 1.092

angle: value (degrees)
- N1-C2-N3: 107.8
- N1-C2-O11: 109.2
- N3-C2-O11: 114.5
- C2-N3-C4: 112.2
- N3-C4-S5: 110.0
- N3-C4-C9: 111.5
- S5-C4-C9: 109.2
- C4-S5-C6: 100.1
- S5-C6-C7: 112.6
- C6-C7-O8: 112.3
- C4-C9-C10: 108.4
- C9-C10-O11: 111.0
- C10-O11-C2: 113.2

N[C@@H]1N[C@H](SCCO)CCO1

bond: length (Å)
- N1-C2: 1.420
- C2-N3: 1.458
- N3-C4: 1.459
- C4-S5: 1.813
- S5-C6: 1.816
- C6-C7: 1.520
- C7-O8: 1.411
- C4-C9: 1.522
- C9-C10: 1.519
- C10-O11: 1.422
- O11-C2: 1.409
- N1-H12: 1.010
- N1-H13: 1.013
- C2-H14: 1.101
- N3-H15: 1.014
- C4-H16: 1.100
- C6-H17: 1.090
- C6-H18: 1.091
- C7-H19: 1.091
- C7-H20: 1.095
- O8-H21: 0.972
- C9-H22: 1.089
- C9-H23: 1.090
- C10-H24: 1.098
- C10-H25: 1.087

angle: value (degrees)
- N1-C2-N3: 107.7
- N1-C2-O11: 111.7
- N3-C2-O11: 109.0
- C2-N3-C4: 112.1
- N3-C4-S5: 111.4
- N3-C4-C9: 108.3
- S5-C4-C9: 114.9
- C4-S5-C6: 105.5
- S5-C6-C7: 118.0
- C6-C7-O8: 113.3
- C4-C9-C10: 108.6
- C9-C10-O11: 110.6
- C10-O11-C2: 111.6